Bond lengths and angles, computed (isolated molecules, atoms numbered as in the SMILES, hydrogens last)

**O=C/C=N\Cc1cccs1**

bond,length (Å)
O1=C2,1.210
C2-C3,1.494
C3=N4,1.273
N4-C5,1.467
C5-C6,1.497
C6:C7,1.367
C7:C8,1.423
C8:C9,1.364
C9:S10,1.713
S10:C6,1.719

angle,value (degrees)
O1-C2-C3,120.6
C2-C3-N4,128.0
C3-N4-C5,120.0
N4-C5-C6,110.9
C5-C6-C7,127.3
C5-C6-S10,121.6
C7-C6-S10,111.1
C6-C7-C8,112.9
C7-C8-C9,112.2
C8-C9-S10,111.8
C9-S10-C6,92.0

**O=C(Oc1cc([N+](=O)[O-])nnn1)[C@H]1CCN[C@H]2CNC[C@H]21**

bond,length (Å)
O1=C2,1.194
C2-O3,1.389
O3-C4,1.357
C4:C5,1.387
C5:C6,1.373
C6-N7,1.486
N7=O8,1.211
N7-O9,1.223
C6:N10,1.320
N10:N11,1.321
N11:N12,1.321
C2-C13,1.501
C13-C14,1.524
C14-C15,1.518
C15-N16,1.455
N16-C17,1.457
C17-C18,1.536
C18-N19,1.479
N19-C20,1.466
C20-C21,1.531
N12:C4,1.328
C21-C13,1.538
C21-C17,1.531

angle,value (degrees)
O1-C2-O3,122.6
O1-C2-C13,127.9
O3-C2-C13,109.5
C2-O3-C4,119.3
O3-C4-C5,123.9
O3-C4-N12,113.2
C5-C4-N12,122.8
C4-C5-C6,112.2
C5-C6-N7,118.8
C5-C6-N10,125.5
N7-C6-N10,115.6
C6-N7-O8,117.9
C6-N7-O9,115.4
O8-N7-O9,126.7

**O=C(Oc1cc([N+](=O)[O-])nnn1)[C@H]1CCN[C@H]2CNC[C@@H]21**

bond,length (Å)
O1=C2,1.194
C2-O3,1.388
O3-C4,1.358
C4:C5,1.386
C5:C6,1.372
C6-N7,1.487
N7=O8,1.223
N7-O9,1.211
C6:N10,1.320
N10:N11,1.321
N11:N12,1.321
C2-C13,1.499
C13-C14,1.530
C14-C15,1.524
C15-N16,1.463
N16-C17,1.446
C17-C18,1.519
C18-N19,1.478
N19-C20,1.477
C20-C21,1.521
N12:C4,1.327
C21-C13,1.528
C21-C17,1.522

angle,value (degrees)
O1-C2-O3,122.6
O1-C2-C13,127.8
O3-C2-C13,109.6
C2-O3-C4,118.9
O3-C4-C5,123.6
O3-C4-N12,113.4
C5-C4-N12,122.8
C4-C5-C6,112.2
C5-C6-N7,118.9
C5-C6-N10,125.5
N7-C6-N10,115.7
C6-N7-O8,115.4
C6-N7-O9,117.9
O8-N7-O9,126.6

**O=C(Oc1cc([N+](=O)[O-])nnn1)[C@H]1CCN[C@@H]2CNC[C@@H]21**

bond,length (Å)
O1=C2,1.195
C2-O3,1.389
O3-C4,1.357
C4:C5,1.387
C5:C6,1.372
C6-N7,1.486
N7=O8,1.223
N7-O9,1.211
C6:N10,1.320
N10:N11,1.320
N11:N12,1.321
C2-C13,1.500
C13-C14,1.535
C14-C15,1.518
C15-N16,1.455
N16-C17,1.453
C17-C18,1.549
C18-N19,1.471
N19-C20,1.466
C20-C21,1.522
N12:C4,1.328
C21-C13,1.527
C21-C17,1.535

angle,value (degrees)
O1-C2-O3,122.4
O1-C2-C13,128.2
O3-C2-C13,109.4
C2-O3-C4,119.0
O3-C4-C5,123.8
O3-C4-N12,113.4
C5-C4-N12,122.7
C4-C5-C6,112.2
C5-C6-N7,118.9
C5-C6-N10,125.5
N7-C6-N10,115.6
C6-N7-O8,115.5
C6-N7-O9,117.9
O8-N7-O9,126.6

**C=CO[C@H](C#CC)/C=C/c1ccc(N)cc1**

bond,length (Å)
C1=C2,1.334
C2-O3,1.356
O3-C4,1.430
C4-C5,1.469
C5#C6,1.206
C6-C7,1.459
C4-C8,1.496
C8=C9,1.336
C9-C10,1.464
C10:C11,1.399
C11:C12,1.384
C12:C13,1.399
C13-N14,1.395
C13:C15,1.394
C15:C16,1.387
C16:C10,1.396

angle,value (degrees)
C1-C2-O3,128.3
C2-O3-C4,116.7
O3-C4-C5,111.3
O3-C4-C8,106.9
C5-C4-C8,111.1
C4-C5-C6,178.7
C5-C6-C7,179.3
C4-C8-C9,122.2
C8-C9-C10,126.8
C9-C10-C11,123.2
C9-C10-C16,119.3
C11-C10-C16,117.5
C10-C11-C12,121.3
C11-C12-C13,120.7